Isomers, calculated (gas phase, 298.15 K, machine-learned potential, ±0.2 kcal/mol)

**C5H7NO2**

| isomer | enthalpy above the lowest of these (kcal/mol) |
| --- | --- |
| COC(=O)/C=C\C=N | 1.2 |
| COC(=O)/C=C/C=N | 0.0 |

**C13H23P**

| isomer | enthalpy above the lowest of these (kcal/mol) |
| --- | --- |
| C=C[C@H](C[C@H](C=C)C1CCC1)P(C)C | 1.4 |
| C=C[C@@H](C[C@H](C=C)P(C)C)C1CCC1 | 0.0 |

**C19H27NO3S**

| isomer | enthalpy above the lowest of these (kcal/mol) |
| --- | --- |
| C[C@@H]1CC[C@H](OC(=O)C2CCCCC2)C[C@H]1Sc1cnccc1O | 2.4 |
| C[C@@H]1CC[C@@H](OC(=O)C2CCCCC2)C[C@H]1Sc1cnccc1O | 2.2 |
| C[C@@H]1CC[C@@H](OC(=O)C2CCCCC2)C[C@@H]1Sc1cnccc1O | 0.0 |

**C11H12O2S**

| isomer | enthalpy above the lowest of these (kcal/mol) |
| --- | --- |
| C[S@@](=O)[C@H]1C=C(Oc2ccccc2)C1 | 0.1 |
| C[S@@](=O)[C@@H]1C=C(Oc2ccccc2)C1 | 0.0 |